Geometry and vibrations (calculated, isolated molecules, Å, at the energy minimum):

**CC(=O)N/C(C[S@](C)=O)=N/O, C5H10N2O3S**

Frequencies (harmonic, cm-1): 32, 44, 75, 95, 131, 189, 217, 226, 257, 298, 323, 348, 372, 384, 427, 556, 580, 592, 653, 667, 693, 697, 746, 857, 918, 959, 968, 990, 1020, 1059, 1064, 1097, 1186, 1264, 1276, 1342, 1371, 1406, 1432, 1456, 1474, 1475, 1497, 1517, 1534, 1658, 1750, 3042, 3057, 3069, 3133, 3150, 3162, 3165, 3171, 3402, 3606
Zero-point energy: 4.410 eV
Entropy at 298.15 K (vibrations below 60 cm^-1 counted as 60): 462.5 J/(mol K)
Rotational constants (GHz): 1.499, 0.701, 0.534

21
C5H10N2O3S
C -1.5478 -2.7678 0.5512
C -1.1992 -1.3152 0.3456
O -1.9706 -0.5311 -0.1789
N 0.0371 -0.9717 0.8201
C 0.6692 0.2823 0.8609
C -0.0919 1.5336 0.5568
S 0.3195 2.3054 -1.0311
C 0.1356 0.8769 -2.0890
O 1.7859 2.5874 -0.9638
N 1.8849 0.2171 1.2647
O 2.5606 1.4276 1.3555
H -0.6751 -3.4156 0.5023
H -2.0083 -2.8835 1.5318
H -2.2690 -3.0596 -0.2046
H 0.6188 -1.7069 1.1897
H -1.1638 1.3630 0.5683
H 0.1951 2.2928 1.2858
H 0.8642 0.1259 -1.7862
H 0.3477 1.2177 -3.0990
H -0.8822 0.5009 -2.0037
H 2.3892 1.9207 0.5235

**C[C@H](CC(F)F)OC(=O)CCCl, C7H11ClF2O2**

Frequencies (harmonic, cm-1): 17, 33, 44, 68, 95, 129, 168, 173, 232, 261, 299, 316, 358, 427, 480, 493, 524, 572, 611, 688, 705, 843, 881, 900, 958, 965, 995, 1005, 1068, 1082, 1139, 1154, 1163, 1175, 1183, 1238, 1256, 1275, 1311, 1335, 1384, 1390, 1413, 1419, 1421, 1450, 1468, 1474, 1484, 1497, 1511, 1799, 3048, 3051, 3065, 3099, 3107, 3112, 3125, 3132, 3133, 3149, 3174
Zero-point energy: 4.930 eV
Entropy at 298.15 K (vibrations below 60 cm^-1 counted as 60): 485.8 J/(mol K)
Rotational constants (GHz): 1.658, 0.321, 0.305

23
C7H11ClF2O2
C -2.1356 0.0768 0.7102
C -0.7127 0.5524 0.9029
C -0.6165 2.0610 0.9893
C 0.7873 2.5473 1.2209
F 0.7908 3.9035 1.3184
F 1.2606 2.0619 2.4023
O 0.0874 0.1749 -0.2460
C 0.5150 -1.0973 -0.2699
O 0.2947 -1.9038 0.5951
C 1.3327 -1.3824 -1.5057
C 1.0655 -2.7782 -2.0203
Cl -0.6009 -2.8963 -2.6546
H -2.5600 0.5161 -0.1919
H -2.7430 0.3760 1.5633
H -2.1656 -1.0062 0.6272
H -0.2710 0.0880 1.7828
H -0.9869 2.5097 0.0673
H -1.2328 2.4163 1.8152
H 1.4903 2.2635 0.4408
H 1.1330 -0.6340 -2.2681
H 2.3851 -1.3071 -1.2202
H 1.7323 -3.0340 -2.8367
H 1.1502 -3.5080 -1.2221

**COC(=O)c1cccc(NC[N+](=O)[O-])c1, C9H10N2O4**

Frequencies (harmonic, cm-1): 27, 41, 43, 66, 110, 129, 161, 191, 212, 249, 298, 323, 348, 406, 437, 484, 492, 530, 563, 569, 628, 686, 694, 730, 766, 804, 817, 880, 892, 909, 923, 994, 1013, 1029, 1056, 1123, 1140, 1186, 1194, 1198, 1226, 1263, 1295, 1324, 1338, 1349, 1367, 1404, 1460, 1481, 1492, 1496, 1508, 1528, 1559, 1626, 1643, 1666, 1778, 3067, 3111, 3150, 3178, 3181, 3190, 3191, 3205, 3231, 3622
Zero-point energy: 5.224 eV
Entropy at 298.15 K (vibrations below 60 cm^-1 counted as 60): 497.1 J/(mol K)
Rotational constants (GHz): 1.692, 0.258, 0.242

25
C9H10N2O4
C 4.6375 0.1237 1.4230
O 3.2908 0.5637 1.2164
C 2.5515 -0.2640 0.4645
O 2.9751 -1.2944 0.0005
C 1.1621 0.2323 0.2701
C 0.7144 1.4308 0.8266
C -0.5967 1.8221 0.6040
C -1.4592 1.0396 -0.1585
C -1.0035 -0.1517 -0.7238
N -1.8127 -0.9563 -1.5401
C -3.1859 -0.7124 -1.6477
N -3.9677 -0.9478 -0.3423
O -3.5108 -1.7481 0.4510
O -5.0117 -0.3282 -0.2222
C 0.3129 -0.5499 -0.5001
H 5.1006 0.8863 2.0377
H 5.1523 0.0298 0.4707
H 4.6461 -0.8381 1.9284
H 1.3814 2.0329 1.4228
H -0.9656 2.7410 1.0363
H -2.4810 1.3663 -0.2911
H -1.5566 -1.9289 -1.5292
H -3.6484 -1.3926 -2.3567
H -3.4186 0.3128 -1.9151
H 0.6937 -1.4690 -0.9253

**C#CN1CCNCC1, C6H10N2**

Frequencies (harmonic, cm-1): 99, 153, 254, 254, 376, 391, 440, 473, 519, 560, 588, 661, 758, 808, 845, 902, 934, 1025, 1041, 1049, 1154, 1167, 1192, 1198, 1212, 1292, 1335, 1358, 1360, 1382, 1402, 1416, 1481, 1488, 1491, 1501, 1504, 2188, 2964, 2966, 3047, 3048, 3102, 3103, 3105, 3105, 3474, 3503
Zero-point energy: 4.257 eV
Entropy at 298.15 K (vibrations below 60 cm^-1 counted as 60): 354.4 J/(mol K)
Rotational constants (GHz): 4.748, 1.473, 1.190

18
C6H10N2
C -2.2579 2.4120 0.6684
C -1.3547 1.6418 0.4474
N -0.3351 0.7925 0.2029
C -0.2773 0.2929 -1.1731
C 1.0356 -0.4440 -1.3827
N 1.2638 -1.5076 -0.4116
C 1.1311 -1.0008 0.9492
C -0.1804 -0.2730 1.1961
H -3.0257 3.1152 0.8680
H -1.1223 -0.3830 -1.3673
H -0.3602 1.1448 -1.8458
H 1.0643 -0.8684 -2.3856
H 1.8587 0.2676 -1.2955
H 0.5886 -2.2485 -0.5608
H 1.9581 -0.3116 1.1292
H 1.2291 -1.8312 1.6474
H -1.0197 -0.9799 1.1285
H -0.1959 0.1814 2.1853

**[SiH3]c1ccc(-c2ccccc2)s1, C10H10SSi**

Frequencies (harmonic, cm-1): 42, 60, 64, 89, 150, 186, 270, 284, 374, 409, 445, 476, 533, 598, 616, 627, 671, 687, 704, 713, 765, 771, 825, 855, 906, 929, 941, 953, 971, 978, 988, 1005, 1016, 1031, 1054, 1096, 1102, 1174, 1202, 1229, 1266, 1310, 1344, 1360, 1474, 1480, 1526, 1570, 1625, 1651, 2254, 2256, 2263, 3179, 3183, 3193, 3200, 3201, 3211, 3220
Zero-point energy: 4.436 eV
Entropy at 298.15 K (vibrations below 60 cm^-1 counted as 60): 448.1 J/(mol K)
Rotational constants (GHz): 2.567, 0.341, 0.307

22
C10H10SSi
Si 1.7976 -2.0427 3.6602
C 1.3065 -1.3928 1.9983
C 1.9121 -1.6699 0.7933
C 1.3238 -1.0005 -0.3076
C 0.2608 -0.2098 0.0533
C -0.5903 0.6158 -0.8088
C -0.0780 1.1508 -1.9952
C -0.8819 1.9161 -2.8294
C -2.2064 2.1700 -2.4876
C -2.7212 1.6521 -1.3043
C -1.9213 0.8788 -0.4726
S 0.0053 -0.2964 1.7538
H 2.8300 -3.0712 3.4342
H 0.6409 -2.6374 4.3562
H 2.3492 -0.9715 4.5116
H 2.7522 -2.3437 0.7049
H 1.6499 -1.1163 -1.3302
H 0.9578 0.9790 -2.2534
H -0.4714 2.3222 -3.7430
H -2.8306 2.7665 -3.1370
H -3.7495 1.8415 -1.0315
H -2.3355 0.4595 0.4348

**C=C(CO/C=C/c1ccc(F)cc1)c1ccco1, C15H13FO2**

Frequencies (harmonic, cm-1): 20, 24, 44, 63, 74, 96, 144, 152, 191, 206, 239, 293, 358, 374, 401, 415, 422, 458, 504, 527, 568, 598, 604, 642, 648, 699, 724, 747, 760, 813, 816, 827, 828, 856, 882, 892, 900, 927, 934, 953, 961, 973, 988, 1008, 1030, 1033, 1041, 1109, 1113, 1148, 1178, 1192, 1208, 1258, 1260, 1269, 1270, 1304, 1323, 1340, 1360, 1363, 1405, 1435, 1444, 1454, 1514, 1533, 1552, 1610, 1635, 1658, 1689, 1694, 3009, 3068, 3161, 3180, 3189, 3191, 3201, 3215, 3216, 3257, 3261, 3272, 3292
Zero-point energy: 6.601 eV
Entropy at 298.15 K (vibrations below 60 cm^-1 counted as 60): 535.2 J/(mol K)
Rotational constants (GHz): 1.433, 0.123, 0.120

31
C15H13FO2
C -1.4263 0.2315 3.8251
C -1.3028 -0.4788 2.6967
C -0.8251 0.1670 1.4335
O 0.3995 -0.4411 1.0388
C 0.9739 0.0590 -0.0780
C 0.5069 1.0348 -0.8693
C 1.2192 1.5178 -2.0591
C 2.6057 1.4030 -2.2115
C 3.2432 1.8537 -3.3596
C 2.4835 2.4401 -4.3558
F 3.0980 2.8871 -5.4648
C 1.1156 2.5939 -4.2384
C 0.4939 2.1300 -3.0855
C -1.6644 -1.8814 2.6086
C -1.5942 -2.7862 1.5915
C -2.1199 -4.0123 2.1041
C -2.4649 -3.7609 3.3902
O -2.1963 -2.4705 3.7178
H -1.1537 1.2765 3.8475
H -1.8008 -0.2186 4.7319
H -1.5621 0.0394 0.6338
H -0.6676 1.2353 1.5966
H 1.9064 -0.4491 -0.2804
H -0.4538 1.4892 -0.6705
H 3.2021 0.9785 -1.4161
H 4.3132 1.7729 -3.4802
H 0.5571 3.0646 -5.0335
H -0.5778 2.2382 -2.9831
H -1.1931 -2.6017 0.6110
H -2.2213 -4.9501 1.5886
H -2.8940 -4.3620 4.1698